Reaction thermochemistry (calculated, gas phase, 298.15 K, ±0.03 eV)

reaction: type; ΔH (eV); ΔG (eV)
C#CCC=NCOC(C)=O + hydrogen ([H][H]) ⇌ C=CCC=NCOC(C)=O: hydrogenation of the C#C bond to C=C; -1.789; -1.372
C#CCC=NCOC(C)=O + hydrogen ([H][H]) ⇌ C#CCCNCOC(C)=O: hydrogenation of the C=N bond; -1.082; -0.685
CNC(=O)Cc1ccc(N)cc1 + nitric acid (O[N+](=O)[O-]) ⇌ CNC(=O)Cc1ccc(N)c([N+](=O)[O-])c1 + water (O): nitration of the aromatic ring with nitric acid; -1.368; -1.289
CNC(=O)Cc1ccc(N)cc1 + chlorine (ClCl) ⇌ CNC(=O)Cc1ccc(N)cc1Cl + hydrogen chloride (Cl): chlorination of the aromatic ring; -1.284; -1.246
CC(=O)OC1CCCC1C=[N+]=[N-] + chlorine (ClCl) ⇌ CC(=O)OC1C(Cl)CCC1C=[N+]=[N-] + hydrogen chloride (Cl): chlorination of a saturated carbon; -1.305; -1.296
CC(=O)OC1CCCC1C=[N+]=[N-] + water (O) ⇌ acetic acid (CC(=O)O) + [N-]=[N+]=CC1CCCC1O: hydrolysis of the C(=O)-O bond; 0.245; 0.158
CC(=O)NCNC(=O)C(N)C(C)(C)C + methane (C) ⇌ ethane (CC) + CC(C)(C)C(N)C(=O)NCNC=O: exchange of groups with methane; 0.430; 0.404
CC(=O)NCNC(=O)C(N)C(C)(C)C + water (O) ⇌ acetic acid (CC(=O)O) + CC(C)(C)C(N)C(=O)NCN: hydrolysis of the C(=O)-N bond; 0.282; 0.208
CC(C)(C)C=CC(=O)CC1CCC1 + chlorine (ClCl) ⇌ CC(C)(C)C=CC(=O)C(Cl)C1CCC1 + hydrogen chloride (Cl): chlorination of a saturated carbon; -1.269; -1.242
CC(C)(C)C=CC(=O)CC1CCC1 + water (O) ⇌ CC(C)(C)C(O)CC(=O)CC1CCC1: addition of water to the C=C bond; -0.451; 0.051
NC1CN(c2ccccc2)CCO1 + chlorine (ClCl) ⇌ NC1CN(c2ccccc2)C(Cl)CO1 + hydrogen chloride (Cl): chlorination of a saturated carbon; -1.307; -1.290
NC1CN(c2ccccc2)CCO1 + chlorine (ClCl) ⇌ NC1CN(c2ccccc2)CC(Cl)O1 + hydrogen chloride (Cl): chlorination of a saturated carbon; -1.339; -1.316